## Enthalpies of isomers, computed (gas phase, 298.15 K)

### C10H9N3O3 (±3 kJ/mol)

isomer	relative enthalpy (kJ/mol)
CC(=O)Nc1cccc2cc([N+](=O)[O-])[nH]c12	332.0
O=[N+]([O-])c1ccc(-c2cc(CO)[nH]n2)cc1	446.8
COc1ccc(-c2cc([N+](=O)[O-])n[nH]2)cc1	497.3
N#Cc1ccc(N[C@@H](C(N)=O)C(=O)O)cc1	46.6
CC(=O)Nc1ccc2c([N+](=O)[O-])c[nH]c2c1	331.5
Nc1ccc(N2C(=O)CC(=O)NC2=O)cc1	0.0
CC(=O)Nc1cc2cccc([N+](=O)[O-])c2[nH]1	314.2
COC(=O)Cc1cccc(C(=O)N=[N+]=[N-])c1	254.9
N#Cc1ccc(NC(=O)NCC(=O)O)cc1	44.5
N#Cc1ccc(COC(=N)C[N+](=O)[O-])cc1	464.9
CC#CNC(=O)Nc1ccc([N+](=O)[O-])cc1	500.2
COc1ccc(-c2cc([N+](=O)[O-])[nH]n2)cc1	496.4

### C13H15NO (±1 kJ/mol)

isomer	relative enthalpy (kJ/mol)
NC(=O)[C@@H]1C[C@H]1/C=C\Cc1ccccc1	0.0
NC(=O)[C@@H]1C[C@@H]1/C=C\Cc1ccccc1	2.9
NC(=O)[C@@H]1C[C@H]1/C=C/Cc1ccccc1	0.5
NC(=O)[C@@H]1C[C@@H]1/C=C/Cc1ccccc1	3.5

### C8H9BFNO3 (±1 kJ/mol)

isomer	relative enthalpy (kJ/mol)
O/N=C(/Cc1ccc(F)cc1)B(O)O	24.4
O/N=C(\Cc1ccc(F)cc1)B(O)O	0.0

### C15H11BrO (±3 kJ/mol)

isomer	relative enthalpy (kJ/mol)
Brc1cc2ccc(Cc3ccccc3)cc2o1	24.9
Brc1ccc2cc(Cc3ccccc3)oc2c1	0.0

### C14H24N2O (±3 kJ/mol)

isomer	relative enthalpy (kJ/mol)
CC(=O)N[C@@]12CCC[C@@H]1NC[C@H]1CCCC[C@@H]12	0.0
CN(C)[C@@H]1[C@@H](CN)[C@@]1(C)C#C[C@@H]1CCCOC1	392.6
CC(C)[C@@H]1CC[C@@H](C)CC[C@@]1(C)C(=O)NC#N	91.3

### C11H10N2O4 (±3 kJ/mol)

isomer	relative enthalpy (kJ/mol)
CC(=O)O/N=C/C=C/c1ccc([N+](=O)[O-])cc1	126.5
O=C(O)C/N=C/C=C/c1ccc([N+](=O)[O-])cc1	0.0